Computed conformers (isolated molecules, atoms numbered as in the SMILES, hydrogens last, machine-learned potential, ±0.1 kcal/mol):

COC(=O)c1cscc1OC(C)=O

| conformer | shape | relative energy (kcal/mol) |
| --- | --- | --- |
| 1 | C1-O2-C3-O4 -1°; O2-C3-C5-C6 5°; C8-C9-O10-C11 -116°; C9-O10-C11-C12 -168° | 0.00 |
| 2 | C1-O2-C3-O4 3°; O2-C3-C5-C6 -170°; C8-C9-O10-C11 -115°; C9-O10-C11-C12 -173° | 1.10 |
| 3 | C1-O2-C3-O4 0°; O2-C3-C5-C6 -3°; C8-C9-O10-C11 -8°; C9-O10-C11-C12 -180° | 2.08 |

CP(C)[C@H]([P@](C)c1cnoc1)S(C)(=O)=O

| conformer | shape | relative energy (kcal/mol) |
| --- | --- | --- |
| 1 | C1-P2-C4-P5 -160°; P2-C4-P5-C6 63°; C4-P5-C7-C8 -90°; P2-C4-S12-C13 -164° | 0.00 |
| 2 | C1-P2-C4-P5 -61°; P2-C4-P5-C6 -101°; C4-P5-C7-C8 -117°; P2-C4-S12-C13 -64° | 1.00 |
| 3 | C1-P2-C4-P5 94°; P2-C4-P5-C6 170°; C4-P5-C7-C8 63°; P2-C4-S12-C13 84° | 4.45 |
| 4 | C1-P2-C4-P5 160°; P2-C4-P5-C6 142°; C4-P5-C7-C8 56°; P2-C4-S12-C13 -84° | 4.86 |

CP(C)[C@H]([P@@](C)c1cnoc1)S(C)(=O)=O

| conformer | shape | relative energy (kcal/mol) |
| --- | --- | --- |
| 1 | C1-P2-C4-P5 -158°; P2-C4-P5-C6 -40°; C4-P5-C7-C8 -67°; P2-C4-S12-C13 -164° | 0.00 |
| 2 | C1-P2-C4-P5 42°; P2-C4-P5-C6 160°; C4-P5-C7-C8 -66°; P2-C4-S12-C13 -64° | 0.52 |
| 3 | C1-P2-C4-P5 42°; P2-C4-P5-C6 161°; C4-P5-C7-C8 120°; P2-C4-S12-C13 -66° | 0.78 |
| 4 | C1-P2-C4-P5 -169°; P2-C4-P5-C6 165°; C4-P5-C7-C8 -82°; P2-C4-S12-C13 42° | 1.22 |
| 5 | C1-P2-C4-P5 33°; P2-C4-P5-C6 159°; C4-P5-C7-C8 -77°; P2-C4-S12-C13 53° | 2.45 |

OB(O)[C@H]1C[C@H](Cl)[C@@H](C[C@H]2CCC[C@@H]3[C@@H]2C[C@@H](F)C[C@@H]3Cl)[C@H](F)C1

| conformer | shape | relative energy (kcal/mol) |
| --- | --- | --- |
| 1 | H25-O1-B2-O3 0°; O1-B2-O3-H26 -179°; O1-B2-C4-C5 -81°; C6-C8-C9-C10 -179°; C8-C9-C10-C11 52°; B2 on C4 equatorial; Cl7 on C6 axial; C9 on C8 axial; F23 on C22 axial; C9 on C10 equatorial; C20 on C14 equatorial; C16 on C15 equatorial; C13 on C14 equatorial; C10 on C15 equatorial; F18 on C17 equatorial; Cl21 on C20 axial | 0.00 |
| 2 | H25-O1-B2-O3 0°; O1-B2-O3-H26 179°; O1-B2-C4-C5 -39°; C6-C8-C9-C10 -74°; C8-C9-C10-C11 133°; B2 on C4 equatorial; Cl7 on C6 axial; C9 on C8 axial; F23 on C22 axial; C9 on C10 equatorial; C20 on C14 equatorial; C16 on C15 equatorial; C13 on C14 equatorial; C10 on C15 equatorial; F18 on C17 equatorial; Cl21 on C20 axial | 0.78 |
| 3 | H25-O1-B2-O3 179°; O1-B2-O3-H26 -178°; O1-B2-C4-C5 -116°; C6-C8-C9-C10 -179°; C8-C9-C10-C11 51°; B2 on C4 equatorial; Cl7 on C6 axial; C9 on C8 axial; F23 on C22 axial; C9 on C10 equatorial; C20 on C14 equatorial; C16 on C15 equatorial; C13 on C14 equatorial; C10 on C15 equatorial; F18 on C17 equatorial; Cl21 on C20 axial | 2.90 |
| 4 | H25-O1-B2-O3 -179°; O1-B2-O3-H26 179°; O1-B2-C4-C5 1°; C6-C8-C9-C10 -79°; C8-C9-C10-C11 168° | 8.95 |
| 5 | H25-O1-B2-O3 -2°; O1-B2-O3-H26 2°; O1-B2-C4-C5 27°; C6-C8-C9-C10 -103°; C8-C9-C10-C11 60° | 9.47 |

OB(O)[C@H]1C[C@H](F)[C@H](C[C@@H]2CCC[C@@H]3[C@H]2C[C@H](F)C[C@H]3Cl)[C@@H](Cl)C1

| conformer | shape | relative energy (kcal/mol) |
| --- | --- | --- |
| 1 | H25-O1-B2-O3 -179°; O1-B2-O3-H26 -1°; O1-B2-C4-C5 -139°; C6-C8-C9-C10 62°; C8-C9-C10-C11 44° | 0.00 |
| 2 | H25-O1-B2-O3 0°; O1-B2-O3-H26 -179°; O1-B2-C4-C5 -104°; C6-C8-C9-C10 -75°; C8-C9-C10-C11 -150° | 0.31 |
| 3 | H25-O1-B2-O3 180°; O1-B2-O3-H26 -180°; O1-B2-C4-C5 -127°; C6-C8-C9-C10 107°; C8-C9-C10-C11 67° | 2.52 |
| 4 | H25-O1-B2-O3 -1°; O1-B2-O3-H26 0°; O1-B2-C4-C5 7°; C6-C8-C9-C10 125°; C8-C9-C10-C11 -67° | 2.89 |
| 5 | H25-O1-B2-O3 0°; O1-B2-O3-H26 0°; O1-B2-C4-C5 110°; C6-C8-C9-C10 151°; C8-C9-C10-C11 -52° | 3.20 |

c1nc2c([nH]1)NC[C@H]1NCOC[C@H]1C2

| conformer | shape | relative energy (kcal/mol) |
| --- | --- | --- |
| 1 | C7 on C8 equatorial; C14 on C13 axial | 0.00 |
| 2 | C7 on C8 axial; C14 on C13 equatorial | 2.01 |
| 3 | differs in other angles | 5.68 |
| 4 | differs in other angles | 6.04 |
| 5 | differs in other angles | 7.47 |